Computed reaction thermochemistry (isolated molecules, 298.15 K, machine-learned potential, ±3 kJ/mol)

reaction: type | reaction enthalpy (kJ/mol) | ΔG (kJ/mol) | log10 K
- NCC(=O)C=CC(=O)O + ClCl → NC(Cl)C(=O)C=CC(=O)O + Cl: chlorination of a saturated carbon | -135.9 | -130.8 | 22.9
- NCC(=O)C=CC(=O)O + CO → COC(O)(C=CC(=O)O)CN: addition of methanol to the carbonyl group | -53.2 | 5.1 | -0.9
- NCC(=O)C=CC(=O)O + BrBr → NCC(=O)C(Br)C(Br)C(=O)O: addition of bromine to the C=C bond | -85.3 | -35.2 | 6.2
- NCC(=O)C=CC(=O)O + Br → NCC(=O)CC(Br)C(=O)O: addition of hydrogen bromide to the C=C bond | -53.7 | -7.0 | 1.2
- NCC(=O)C=CC(=O)O + C=CC=C → NCC(=O)C1CC=CCC1C(=O)O: Diels-Alder reaction with 1,3-butadiene | -171.6 | -108.4 | 19.0
- NCC(=O)C=CC(=O)O + CN → CNC(=O)C=CC(=O)CN + O: condensation of the acid with methylamine | -33.3 | -31.7 | 5.6
- NCC(=O)C=CC(=O)O + Cl → NCC(=O)C(Cl)CC(=O)O: addition of hydrogen chloride to the C=C bond | -57.7 | -11.7 | 2.1
- NCC(=O)C=CC(=O)O + O → NCC(=O)C(O)CC(=O)O: addition of water to the C=C bond | -51.2 | 3.7 | -0.6
- O=CCOC(=O)CCO → C=CC(=O)OCC=O + O: loss of water | 46.0 | -5.0 | 0.9
- O=CCOC(=O)CCO + C → CC(=O)OCC=O + CCO: exchange of groups with methane | 19.2 | 3.7 | -0.7
- O=CCOC(=O)CCO + C → CCC(=O)OCC=O + CO: exchange of groups with methane | 31.1 | 17.5 | -3.1
- O=CCOC(=O)CCO + ClCl → O=CCOC(=O)C(Cl)CO + Cl: chlorination of a saturated carbon | -100.8 | -99.8 | 17.5
- O=CCOC(=O)CCO + ClCl → O=CCOC(=O)CC(O)Cl + Cl: chlorination of a saturated carbon | -139.5 | -137.3 | 24.1
- O=CCOC(=O)CCO + NO → O=C(CCO)OCC=NO + O: oxime formation | -53.4 | -51.3 | 9.0
- O=CCOC(=O)CCO → O=CCOC(=O)CC=O + [H][H]: loss of hydrogen from the alcohol | 89.5 | 47.7 | -8.4
- O=CCOC(=O)CCO + C#N → N#CC(O)COC(=O)CCO: addition of hydrogen cyanide to the carbonyl group | -63.9 | -15.6 | 2.7
- O=CC1CCN(F)CC1 + CO → COC(O)C1CCN(F)CC1: addition of methanol to the carbonyl group | -54.1 | -0.4 | 0.1
- O=CC1CCN(F)CC1 + OO → O=C(O)C1CCN(F)CC1 + O: oxidation of the C(=O)-H group with hydrogen peroxide | -371.0 | -364.7 | 63.9
- O=CC1CCN(F)CC1 + CN → CN=CC1CCN(F)CC1 + O: imine formation with methylamine | -19.1 | -12.1 | 2.1
- O=CC1CCN(F)CC1 + ClCl → O=CC1(Cl)CCN(F)CC1 + Cl: chlorination of a saturated carbon | -128.8 | -125.1 | 21.9
- O=CC1CCN(F)CC1 + C → C=O + CC1CCN(F)CC1: exchange of groups with methane | 38.2 | 34.3 | -6.0
- O=CC1CCN(F)CC1 + NO → ON=CC1CCN(F)CC1 + O: oxime formation | -56.1 | -50.5 | 8.9
- O=CC1CCN(F)CC1 + C#N → N#CC(O)C1CCN(F)CC1: addition of hydrogen cyanide to the carbonyl group | -57.3 | -10.8 | 1.9
- O=CC1CCN(F)CC1 + O → OC(O)C1CCN(F)CC1: hydration of the carbonyl group | -31.4 | 17.4 | -3.1
- CC(=O)C1CC(O)CO1 + O → CC(O)(O)C1CC(O)CO1: hydration of the carbonyl group | -40.5 | 12.7 | -2.2
- CC(=O)C1CC(O)CO1 + ClCl → CC(=O)C1CC(O)C(Cl)O1 + Cl: chlorination of a saturated carbon | -140.2 | -136.9 | 24.0
- CC(=O)C1CC(O)CO1 → CC(=O)C1C=CCO1 + O: loss of water | 45.7 | -3.9 | 0.7
- CC(=O)C1CC(O)CO1 → CC(=O)C1CC=CO1 + O: loss of water | 34.8 | -13.1 | 2.3
- CC(=O)C1CC(O)CO1 → CC(=O)C1CC(=O)CO1 + [H][H]: loss of hydrogen from the alcohol | 71.3 | 32.3 | -5.7
- CC(=O)C1CC(O)CO1 + NO → CC(=NO)C1CC(O)CO1 + O: oxime formation | -45.3 | -37.9 | 6.6
- CC(=O)C1CC(O)CO1 + CO → COC(C)(O)C1CC(O)CO1: addition of methanol to the carbonyl group | -55.2 | 3.9 | -0.7
- CC(=O)C1CC(O)CO1 + [H][H] → CC(O)C1CC(O)CO1: hydrogenation of the C=O bond | -63.7 | -27.5 | 4.8
- CN(C)c1cnc[nH]1 + ClCl → CN(C)c1cnc(Cl)[nH]1 + Cl: chlorination of the aromatic ring | -116.5 | -114.6 | 20.1
- CN(C)c1cnc[nH]1 + O[N+](=O)[O-] → CN(C)c1cnc([N+](=O)[O-])[nH]1 + O: nitration of the aromatic ring with nitric acid | -119.8 | -114.1 | 20.0
- CN(C)c1cnc[nH]1 + ClCl → CN(C)c1[nH]cnc1Cl + Cl: chlorination of the aromatic ring | -117.2 | -115.1 | 20.2
- CN(C)c1cnc[nH]1 + ClCl → CN(CCl)c1cnc[nH]1 + Cl: chlorination of a saturated carbon | -142.1 | -139.8 | 24.5
- CN(C)c1cnc[nH]1 + O[N+](=O)[O-] → CN(C)c1[nH]cnc1[N+](=O)[O-] + O: nitration of the aromatic ring with nitric acid | -119.1 | -111.9 | 19.6
- OC1CN(S)CCO1 → SN1C=COCC1 + O: loss of water | 52.9 | 4.3 | -0.8
- OC1CN(S)CCO1 + ClCl → OC1OCCN(S)C1Cl + Cl: chlorination of a saturated carbon | -137.2 | -133.9 | 23.5
- OC1CN(S)CCO1 + ClCl → OC1CN(S)C(Cl)CO1 + Cl: chlorination of a saturated carbon | -139.3 | -135.9 | 23.8
- OC1CN(S)CCO1 → O=C1CN(S)CCO1 + [H][H]: loss of hydrogen from the alcohol | 38.0 | -0.1 | 0.0
- CCCC=CC#N + C → C=CCCC + CC#N: exchange of groups with methane | 20.7 | 14.9 | -2.6
- CCCC=CC#N + O → CCCCC(O)C#N: addition of water to the C=C bond | -19.5 | 25.2 | -4.4
- CCCC=CC#N + O → CCCC(O)CC#N: addition of water to the C=C bond | -41.6 | 4.6 | -0.8
- CCCC=CC#N + Br → CCCCC(Br)C#N: addition of hydrogen bromide to the C=C bond | -42.8 | 0.3 | -0.1
- CCCC=CC#N + ClCl → CC(Cl)CC=CC#N + Cl: chlorination of a saturated carbon | -131.5 | -128.4 | 22.5
- CCCC=CC#N + [H][H] → CCCCCC#N: hydrogenation of the C=C bond | -115.8 | -80.8 | 14.2
- CCCC=CC#N + C=CC=C → CCCC1CC=CCC1C#N: Diels-Alder reaction with 1,3-butadiene | -159.5 | -98.1 | 17.2
- CCCC=CC#N + Br → CCCC(Br)CC#N: addition of hydrogen bromide to the C=C bond | -64.1 | -19.9 | 3.5
- c1cc2c(s1)CCNC2 + ClCl → ClC1CNCc2ccsc21 + Cl: chlorination of a saturated carbon | -130.6 | -128.3 | 22.5
- c1cc2c(s1)CCNC2 + O[N+](=O)[O-] → O=[N+]([O-])c1cc2c(s1)CCNC2 + O: nitration of the aromatic ring with nitric acid | -115.3 | -109.4 | 19.2
- c1cc2c(s1)CCNC2 + ClCl → Clc1cc2c(s1)CCNC2 + Cl: chlorination of the aromatic ring | -107.0 | -105.5 | 18.5
- c1cc2c(s1)CCNC2 + ClCl → Clc1csc2c1CNCC2 + Cl: chlorination of the aromatic ring | -120.6 | -118.9 | 20.8
- c1cc2c(s1)CCNC2 + O[N+](=O)[O-] → O=[N+]([O-])c1csc2c1CNCC2 + O: nitration of the aromatic ring with nitric acid | -124.5 | -118.4 | 20.7
- c1cc2c(s1)CCNC2 + ClCl → ClC1Cc2sccc2CN1 + Cl: chlorination of a saturated carbon | -149.5 | -147.0 | 25.8
- C#Cc1nnsc1C#N + O → C#Cc1nnsc1C(N)=O: addition of water to the C≡N bond | -96.5 | -48.4 | 8.5
- C#Cc1nnsc1C#N + [H][H] → C=Cc1nnsc1C#N: hydrogenation of the C#C bond to C=C | -192.7 | -155.2 | 27.2
- C#Cc1nnsc1C#N + C → C#Cc1nnsc1C + C#N: exchange of groups with methane | 4.4 | 0.2 | -0.0
- CCc1ccc(S)cn1 + ClCl → CCc1cc(Cl)c(S)cn1 + Cl: chlorination of the aromatic ring | -122.8 | -120.6 | 21.1
- CCc1ccc(S)cn1 + O[N+](=O)[O-] → CCc1ccc(S)c([N+](=O)[O-])n1 + O: nitration of the aromatic ring with nitric acid | -114.1 | -105.9 | 18.6
- CCc1ccc(S)cn1 + ClCl → CCc1ccc(S)c(Cl)n1 + Cl: chlorination of the aromatic ring | -130.4 | -126.9 | 22.2
- CCc1ccc(S)cn1 + ClCl → Sc1ccc(CCCl)nc1 + Cl: chlorination of a saturated carbon | -122.0 | -118.4 | 20.7
- CCc1ccc(S)cn1 + O[N+](=O)[O-] → CCc1cc([N+](=O)[O-])c(S)cn1 + O: nitration of the aromatic ring with nitric acid | -108.6 | -100.0 | 17.5
- CCc1ccc(S)cn1 + ClCl → CC(Cl)c1ccc(S)cn1 + Cl: chlorination of a saturated carbon | -123.6 | -121.2 | 21.2
- NC1C=CCCC1O → NC1=CCCC=C1 + O: loss of water | 26.7 | -22.1 | 3.9
- NC1C=CCCC1O + Cl → NC1C(O)CCCC1Cl: addition of hydrogen chloride to the C=C bond | -73.1 | -26.6 | 4.7
- NC1C=CCCC1O + O → NC1CC(O)CCC1O: addition of water to the C=C bond | -46.2 | 2.2 | -0.4
- NC1C=CCCC1O + ClCl → NC1C=CCCC1(O)Cl + Cl: chlorination of a saturated carbon | -155.4 | -151.0 | 26.5
- NC1C=CCCC1O → NC1C=CCC=C1 + O: loss of water | 48.5 | -1.2 | 0.2
- NC1C=CCCC1O + [H][H] → NC1CCCCC1O: hydrogenation of the C=C bond | -122.5 | -84.5 | 14.8
- NC1C=CCCC1O → NC1C=CCCC1=O + [H][H]: loss of hydrogen from the alcohol | 71.2 | 31.6 | -5.5
- NC1C=CCCC1O + Br → NC1CC(Br)CCC1O: addition of hydrogen bromide to the C=C bond | -78.6 | -32.6 | 5.7